# Molecules in contact (computed, gas phase, best geometry found, against the relaxed molecules far apart, ±0.1 kcal/mol)

pair: energy gained on contact (kcal/mol)
C#CCCO[SiH3] with C (methane): 0.7
CS (methanethiol) with c1ccoc1 (furan): 2.9
C#CCC1=CC1 with CCO (ethanol): 3.8
OCC=S with Fc1ccccc1 (fluorobenzene): 4.1
O=C(Cl)CO with S (hydrogen sulfide): 4.3
C=C=CO with Cl (hydrogen chloride): 4.8
CC(=O)[N+](=O)[O-] with c1ccoc1 (furan): 5.7
C=CC(O)O with CSC (dimethyl sulfide): 7.3